## Reaction thermochemistry (calculated, isolated molecules, 298.15 K, ±3 kJ/mol)

| reaction | type | heat of reaction (kJ/mol) |
| --- | --- | --- |
| O=C(O)C(O)(O)CC(F)F ⇌ O=C(O)C(=O)CC(F)F + O (water) | reverse of the hydration of the carbonyl group | 38.5 |
| N#CC(O)(CC(F)F)C(=O)O ⇌ O=C(O)C(=O)CC(F)F + C#N (hydrogen cyanide) | reverse of the addition of hydrogen cyanide to the carbonyl group | 52.9 |
| C#Cc1ccc(O)cc1[N+](=O)[O-] + O (water) ⇌ C#Cc1ccc(O)cc1 + O[N+](=O)[O-] (nitric acid) | reverse of the nitration of the aromatic ring with nitric acid | 105.3 |
| C#Cc1ccc(O)c([N+](=O)[O-])c1 + O (water) ⇌ C#Cc1ccc(O)cc1 + O[N+](=O)[O-] (nitric acid) | reverse of the nitration of the aromatic ring with nitric acid | 137.2 |